Computed positions (Å), relaxed molecules. Atoms in the order of the SMILES, hydrogens last

C1: at (-1.53, 0.98, -1.30)
N2: at (-0.14, 1.20, -1.00)
C3: at (0.56, 0.18, -0.37)
C4: at (0.09, -1.03, -0.06)
C5: at (0.93, -2.09, 0.54)
C6: at (0.32, -3.04, 1.53)
C7: at (0.70, -3.53, 0.16)
C8: at (0.28, 2.55, -0.74)
C9: at (-0.16, 3.12, 0.60)
F10: at (0.30, 2.40, 1.63)
F11: at (0.30, 4.37, 0.74)
F12: at (-1.49, 3.16, 0.71)
H13: at (-1.93, 1.84, -1.83)
H14: at (-2.13, 0.81, -0.40)
H15: at (-1.63, 0.10, -1.94)
H16: at (1.59, 0.43, -0.14)
H17: at (-0.95, -1.29, -0.25)
H18: at (1.96, -1.81, 0.72)
H19: at (-0.73, -2.91, 1.75)
H20: at (0.93, -3.36, 2.37)
H21: at (1.55, -4.18, 0.07)
H22: at (-0.10, -3.73, -0.54)
H23: at (-0.11, 3.22, -1.51)
H24: at (1.37, 2.60, -0.76)

Bonds of each atom but hydrogen, with their lengths:
C1: N2 1.44, H13 1.09, H14 1.09, H15 1.09
N2: C1 1.44, C3 1.39, C8 1.44
C3: N2 1.39, C4 1.33, H16 1.08
C4: C3 1.33, C5 1.48, H17 1.09
C5: C4 1.48, C6 1.50, C7 1.51, H18 1.08
C6: C5 1.50, C7 1.50, H19 1.08, H20 1.09
C7: C5 1.51, C6 1.50, H21 1.07, H22 1.08
C8: N2 1.44, C9 1.52, H23 1.09, H24 1.09
C9: C8 1.52, F10 1.34, F11 1.34, F12 1.34
F10: C9 1.34
F11: C9 1.34
F12: C9 1.34

Double bond: C3=C4

C3=C4 E: N2 and C5 on opposite sides

SMILES: CN(/C=C/C1CC1)CC(F)(F)F

---

C1: at (0.62, -1.57, 1.46)
S2: at (-0.29, -1.92, -0.05)
O3: at (0.72, -2.06, -1.13)
C4: at (-1.05, -0.28, -0.30)
C5: at (-0.06, 0.74, -0.81)
N6: at (0.64, 1.42, 0.23)
N7: at (-0.84, 1.61, -1.78)
O8: at (-0.76, 2.79, -1.54)
H9: at (-0.09, -1.37, 2.26)
H10: at (1.27, -0.72, 1.30)
H11: at (1.18, -2.47, 1.68)
H12: at (-1.82, -0.45, -1.05)
H13: at (-1.53, 0.03, 0.63)
H14: at (0.65, 0.21, -1.47)
H15: at (0.01, 2.02, 0.74)
H16: at (1.36, 2.02, -0.16)

Bonds of each atom but hydrogen, with their lengths:
C1: S2 1.80, H9 1.09, H10 1.08, H11 1.08
S2: C1 1.80, O3 1.49, C4 1.82
O3: S2 1.49
C4: S2 1.82, C5 1.51, H12 1.09, H13 1.09
C5: C4 1.51, N6 1.43, N7 1.52, H14 1.10
N6: C5 1.43, H15 1.01, H16 1.02
N7: C5 1.52, O8 1.21
O8: N7 1.21

Double bonds: S2=O3, N7=O8

C5 [C@H]: H14, N6, N7 anticlockwise seen from C4

SMILES: C[S@](=O)C[C@H](N)N=O